Bonds broken and formed (calculated, isolated molecules, 298.15 K, bond dissociation enthalpies in kJ/mol, machine-learned potential, ±2 kJ/mol)

NCC1CC(CO)OC1=O + [H][H] -> CN + O=C1CCC(CO)O1; broken C-C in NCC1CC(CO)OC1=O 328.3, H-H in [H][H] 435.4; formed C-H in CN 387.8, C-H in O=C1CCC(CO)O1 396.8; ΔH 763.7 - 784.6 = -20.9 kJ/mol